## Geometry, computed (gas phase, Å, at the energy minimum)

42
C13H24O4S
C -2.1535 1.9399 0.7601
H 2.0012 -1.4848 0.1481
H 0.9705 -1.1152 2.4039
H 3.9910 2.0722 1.0091
C -1.0605 1.2956 -1.9984
H -3.5581 0.6762 -0.3210
H -2.0248 1.7879 -1.8690
H 0.5492 -0.9301 -1.8381
C -0.8378 1.1882 0.5272
C 4.2095 1.0992 1.4404
H -0.0430 1.9438 0.4810
O 0.4940 -3.3455 1.6161
H -2.2367 2.7610 0.0465
C 0.8319 -0.4001 1.5872
S 0.0876 -2.7243 0.3864
C -3.4086 1.0775 0.6811
H -1.7562 -0.2897 -3.3000
H -1.3976 1.2192 -4.1359
O -1.3117 -2.5473 0.1149
C 0.9664 -1.1606 0.2642
C 0.5453 -0.3155 -0.9372
H 0.5670 -3.1912 -1.8887
H -0.0855 0.1839 -3.6043
C -0.5301 0.2744 1.7147
H -2.0966 2.4057 1.7467
H 1.3284 0.4389 -1.0799
H -4.2899 1.6655 0.9348
H 0.2557 -4.6336 -0.8916
O 3.1108 0.2045 1.2273
H -0.3089 2.0919 -2.0191
H -3.3650 0.2337 1.3684
H -0.5471 0.8548 2.6367
H -1.5813 -0.3660 -0.7518
C -1.0714 0.5592 -3.3334
H -1.2916 -0.5030 1.7930
C 0.7705 -3.6767 -0.9388
H 5.0581 0.6400 0.9467
O 1.8374 1.6530 2.3648
H 1.8356 -3.8115 -0.7752
C -0.8018 0.3983 -0.7883
C 1.9490 0.6145 1.7674
H 4.3987 1.2160 2.5039
SMILES: CC[C@H]1C[C@H](S(C)(=O)=O)[C@@H](C(=O)OC)C[C@@H]1CC

23
C7H12N2O2
C 1.5827 -3.3642 -0.1208
H -1.1977 2.9281 -1.7060
H 0.4424 0.3542 0.5544
C 3.0149 -3.6687 0.1797
N -2.1082 1.2950 0.0900
H -2.4193 -0.6620 -0.1788
O 0.7668 -4.1257 -0.5560
C -0.4632 2.6015 -0.9595
C -0.2958 -0.3527 0.2057
H 3.2425 -4.6785 -0.1404
H -1.0398 4.2345 1.0226
H 0.0663 1.7333 -1.3441
C -1.6658 0.0928 0.0215
H -2.2807 3.2107 1.7597
N -1.1008 2.2827 0.3152
H 3.1858 -3.5686 1.2497
O 1.3093 -2.0570 0.1798
C -1.7823 3.4628 0.8283
H 0.2545 3.4023 -0.7932
H -2.5268 3.8426 0.1193
H -0.6655 -2.3829 -0.3759
H 3.6578 -2.9525 -0.3263
C 0.0227 -1.6278 -0.0252
SMILES: CC(=O)O/C=C/C=N\N(C)C

23
C7H12N2O2
C 3.5254 0.7900 -0.4047
H 3.8337 -0.2159 1.4413
H 2.1971 0.7463 -2.4885
H -0.1720 0.1031 0.4133
H -1.5815 0.2284 1.9524
H 3.5364 1.5094 1.5959
N -1.8791 -0.0782 -0.7880
N -2.7272 -0.2416 0.2621
H -0.2243 0.3574 -2.6913
H -3.6720 -2.0819 -0.2053
H -4.2274 -0.6521 -1.0966
C 0.2367 0.3516 -1.7147
H -2.9994 -0.7797 2.2346
H -1.5430 -1.4879 1.4958
H -4.6817 -0.8642 0.6060
O 2.1814 0.5693 -0.4124
H 5.1125 0.9392 0.9907
C -2.1752 -0.5915 1.5522
C -3.8928 -1.0107 -0.1286
O 4.1747 0.9806 -1.3947
C -0.6200 0.1062 -0.5746
C 1.5529 0.5671 -1.6438
C 4.0448 0.7554 0.9988
SMILES: CC(=O)O/C=C\C=N\N(C)C

38
C13H22OS2
S -2.2152 -0.1776 4.8191
H -0.1470 3.1525 -1.6663
C 0.5154 -0.9283 0.5837
H 3.2902 -1.9058 -1.2048
H -1.3320 -1.4514 2.1276
H 0.8270 1.5544 -3.2776
H 2.4135 -1.7249 1.1434
H -3.5507 1.5375 3.8363
C 1.9987 -1.1215 0.3356
H 0.0920 1.8094 0.4242
C 0.2823 1.3553 -0.5474
H -0.4194 -0.4814 -3.9499
H -1.5312 2.1010 -1.4211
C 2.2220 -1.7954 -1.0153
C 1.5578 -1.0148 -2.1451
C -0.1578 -0.1083 -0.5156
H 1.3575 1.4267 -0.7277
S -2.0981 0.8217 2.0742
H -0.3108 -1.5082 4.3012
H 1.6738 -1.5493 -3.0906
C -0.6714 -0.5328 3.9805
C -0.6289 -0.0139 -2.9848
C -0.4600 2.1077 -1.6472
H 0.0785 0.2201 4.2241
O 0.3724 -0.3472 1.8815
H 1.8017 -2.8053 -0.9831
H -1.8863 2.1008 4.1214
H -1.2397 -0.1161 -0.3280
H -1.7101 -0.0775 -2.8296
H -0.3931 -1.7919 -1.8195
C -0.2282 1.4589 -3.0078
C 0.0687 -0.7985 -1.8723
H 0.0401 -1.9196 0.6038
C -0.8812 -0.5177 2.4713
H 2.0645 -0.0549 -2.2657
H 2.4993 -0.1521 0.3674
C -2.4995 1.2676 3.7847
H -0.7947 1.9808 -3.7807
SMILES: C1CC[C@H]2[C@@H](C1)CCC[C@H]2O[C@H]1CSCS1

18
C7H10O
H -1.0136 -2.3261 0.6019
H -0.8018 0.7238 0.5150
C 0.4579 -0.3419 -0.8235
H -1.9413 -1.2629 1.6650
H 0.9007 0.9869 0.7366
H -0.9086 0.4117 -2.2536
H 0.8188 4.1743 -1.4292
H 0.7239 0.1882 -2.8671
C 0.1499 0.5577 -2.0198
H -0.9587 -2.5563 2.3454
H 0.1865 -0.3540 2.6116
H 1.1149 -1.4157 1.5668
C -1.0011 -1.8057 1.5580
C 0.1603 0.2040 0.5513
C 0.4022 1.9768 -1.7939
C 0.1842 -0.8540 1.6423
C 0.6246 3.1441 -1.5958
O 0.9012 -1.4507 -1.0110
SMILES: C#CCC(=O)CCC

21
C9H8BClO2
C 0.0492 0.6800 0.8950
H -2.7688 -1.9710 -0.9819
H -0.5225 -1.0448 2.1151
H -0.4402 0.8171 -1.1931
B -0.8229 -3.0586 -1.5896
C -1.7088 -2.0650 -0.7696
C -1.1826 -1.3378 0.1843
O 0.5120 -3.2132 -1.3622
C 1.2608 2.5760 1.7994
C 0.6670 1.3303 1.9637
C 0.0374 1.3069 -0.3549
C 1.2341 3.1763 0.5498
O -1.4173 -3.7894 -2.5680
Cl 1.9660 4.7291 0.3317
C -0.5660 -0.6383 1.1106
H 0.8323 -2.6506 -0.6539
H 0.6836 0.8583 2.9370
H -0.7919 -4.3653 -3.0131
H 0.6160 3.0340 -1.4970
C 0.6260 2.5488 -0.5323
H 1.7365 3.0774 2.6291
SMILES: OB(O)C=C=Cc1ccc(Cl)cc1